# Computed interaction energies (isolated molecules, molecules kept rigid in the shapes that they have in contact, zero with the same shapes far apart, machine-learned potential, ±0.4 kJ/mol)

## pyrrole, c1cc[nH]c1 and chlorine, ClCl, C···Cl

distance (Å): energy (kJ/mol)
- 2.62: -7
- 2.82: -15
- 3.02: -17
- 3.22: -16
- 3.42: -14
- 3.72: -11
- 4.02: -8
- 4.52: -5
- 5.02: -3
- 6.02: -1
- 7.02: 0
- 9.02: 0

## cyclopentane, C1CCCC1 and sulfur dioxide, O=S=O, C···S

- 3.19: -3
- 3.39: -9
- 3.59: -10
- 3.79: -9
- 3.99: -8
- 4.29: -6
- 4.59: -4
- 5.09: -2
- 5.59: -1
- 6.59: -1
- 7.59: 0
- 9.59: 0

## CC=C=CN and benzene, c1ccccc1, C···C

- 3.18: -8
- 3.38: -14
- 3.58: -16
- 3.78: -15
- 3.98: -13
- 4.28: -10
- 4.58: -8
- 5.08: -5
- 5.58: -3
- 6.58: -1
- 7.58: -1
- 9.58: 0

## CC#C[SiH3] and hydrogen sulfide, S, C···S

- 3.37: -5
- 3.57: -10
- 3.77: -12
- 3.97: -11
- 4.17: -10
- 4.47: -7
- 4.77: -5
- 5.27: -3
- 5.77: -2
- 6.77: -1
- 7.77: 0
- 9.77: 0

## CC[SiH2]OC and fluoromethane, CF, O···C

- 2.98: -3
- 3.18: -10
- 3.38: -11
- 3.58: -11
- 3.78: -9
- 4.08: -7
- 4.38: -5
- 4.88: -3
- 5.38: -2
- 6.38: -1
- 7.38: 0
- 9.38: 0

## dimethyl ether, COC and glyoxal, O=CC=O, O···C

- 2.23: -13
- 2.43: -25
- 2.63: -28
- 2.83: -27
- 3.03: -23
- 3.33: -18
- 3.63: -13
- 4.13: -8
- 4.63: -5
- 5.63: -2
- 6.63: -1
- 8.63: 0